## Geometry and vibrations, calculated (isolated molecules, Å, at the energy minimum)

### O=C(Cc1ccc(C(F)(F)F)cc1)/N=C\CF, C11H9F4NO

Vibrational wavenumbers, cm⁻¹: 10, 19, 27, 46, 47, 69, 110, 141, 168, 229, 267, 301, 316, 349, 406, 414, 419, 453, 498, 513, 585, 599, 610, 645, 670, 722, 750, 776, 821, 836, 854, 859, 895, 966, 980, 994, 1039, 1053, 1090, 1092, 1096, 1116, 1141, 1180, 1207, 1210, 1223, 1253, 1271, 1308, 1336, 1351, 1358, 1365, 1422, 1450, 1479, 1489, 1558, 1629, 1667, 1725, 1761, 3060, 3078, 3117, 3131, 3144, 3184, 3188, 3211, 3213
Zero-point energy: 116.6 kcal/mol
Entropy at 298.15 K (vibrations below 60 cm^-1 counted as 60): 534.3 J/(mol K)
Rotational constants (GHz): 0.812, 0.260, 0.230

26
C11H9F4NO
O 2.7581 -0.9696 2.0248
C 1.6922 -1.4124 1.6681
C 0.3628 -0.9801 2.2540
C -0.3791 -0.1515 1.2357
C -0.1016 1.2100 1.1074
C -0.7251 1.9696 0.1265
C -1.6325 1.3659 -0.7373
C -2.3476 2.1916 -1.7652
F -3.4828 2.7112 -1.2746
F -2.6841 1.4696 -2.8384
F -1.6030 3.2177 -2.1886
C -1.9204 0.0113 -0.6193
C -1.2915 -0.7422 0.3635
N 1.5769 -2.4254 0.6970
C 1.8841 -2.1799 -0.5095
C 2.3542 -0.8602 -1.0514
F 2.2172 -0.8744 -2.4253
H 0.5704 -0.4045 3.1525
H -0.2152 -1.8665 2.5105
H 0.6107 1.6745 1.7764
H -0.5034 3.0223 0.0280
H -2.6262 -0.4517 -1.2933
H -1.5073 -1.7984 0.4516
H 1.8206 -2.9866 -1.2358
H 1.7675 -0.0333 -0.6500
H 3.4050 -0.7068 -0.8073

### O=C(Cc1ccc(C(F)(F)F)cc1)/N=C\CO, C11H10F3NO2

Vibrational wavenumbers, cm⁻¹: 8, 22, 36, 50, 67, 110, 128, 176, 184, 233, 267, 282, 319, 324, 403, 406, 418, 432, 493, 512, 577, 585, 604, 636, 646, 679, 744, 772, 781, 784, 837, 847, 856, 882, 898, 954, 977, 992, 1040, 1040, 1091, 1128, 1140, 1178, 1182, 1204, 1209, 1224, 1230, 1235, 1324, 1336, 1352, 1359, 1378, 1416, 1426, 1450, 1463, 1481, 1562, 1630, 1669, 1738, 1757, 3010, 3058, 3079, 3104, 3123, 3185, 3195, 3208, 3213, 3786
Zero-point energy: 124.6 kcal/mol
Entropy at 298.15 K (vibrations below 60 cm^-1 counted as 60): 528.8 J/(mol K)
Rotational constants (GHz): 1.009, 0.238, 0.223

27
C11H10F3NO2
O -2.6606 -0.1751 -2.7609
C -1.6798 0.1485 -2.1256
C -0.3539 -0.5847 -2.2418
C 0.5398 -0.4484 -1.0414
C 1.5341 0.5279 -1.0005
C 2.3304 0.6843 0.1251
C 2.1332 -0.1423 1.2262
C 3.0179 0.0083 2.4266
F 4.1837 -0.6367 2.2705
F 3.3181 1.2913 2.6647
F 2.4501 -0.4794 3.5347
C 1.1508 -1.1251 1.1987
C 0.3574 -1.2733 0.0677
N -1.6282 1.3215 -1.3742
C -2.1481 1.4714 -0.2315
C -2.8645 0.4356 0.5921
O -2.8799 -0.8512 0.0355
H -0.5984 -1.6252 -2.4457
H 0.1404 -0.1847 -3.1292
H 1.6777 1.1785 -1.8528
H 3.0939 1.4482 0.1521
H 1.0028 -1.7654 2.0558
H -0.4217 -2.0225 0.0527
H -2.0749 2.4563 0.2279
H -2.3533 0.3602 1.5534
H -3.8721 0.8137 0.7978
H -3.3948 -0.8317 -0.7778

### O=C(Cc1ccc(Cl)cc1)/N=C/C1CC1, C12H12ClNO

Vibrational wavenumbers, cm⁻¹: 12, 20, 27, 60, 105, 116, 120, 175, 230, 306, 330, 334, 377, 389, 406, 415, 486, 510, 612, 642, 659, 714, 763, 782, 827, 841, 843, 850, 872, 890, 911, 960, 972, 978, 983, 1018, 1037, 1059, 1086, 1114, 1119, 1132, 1144, 1198, 1207, 1210, 1223, 1237, 1263, 1310, 1313, 1339, 1346, 1432, 1439, 1476, 1478, 1513, 1531, 1622, 1645, 1702, 1760, 3032, 3074, 3139, 3151, 3155, 3182, 3187, 3204, 3212, 3213, 3240, 3253
Zero-point energy: 133.7 kcal/mol
Entropy at 298.15 K (vibrations below 60 cm^-1 counted as 60): 504.0 J/(mol K)
Rotational constants (GHz): 0.701, 0.308, 0.239

27
C12H12ClNO
O 2.5907 0.2473 -1.7272
C 1.4309 -0.0932 -1.7364
C 0.3476 0.6572 -2.4824
C -0.5890 1.3045 -1.4935
C -1.7602 0.6681 -1.0873
C -2.5931 1.2440 -0.1353
C -2.2429 2.4682 0.4171
Cl -3.2741 3.1932 1.6050
C -1.0802 3.1216 0.0322
C -0.2589 2.5325 -0.9215
N 0.9544 -1.2404 -1.0689
C 1.2637 -1.3411 0.1636
C 0.8747 -2.4860 0.9805
C 1.8090 -2.8920 2.1007
C 0.5223 -2.2195 2.4295
H 0.8299 1.4035 -3.1088
H -0.1969 -0.0477 -3.1090
H -2.0219 -0.2906 -1.5146
H -3.5036 0.7538 0.1763
H -0.8271 4.0750 0.4713
H 0.6513 3.0342 -1.2232
H 1.8361 -0.5521 0.6641
H 0.3348 -3.2638 0.4633
H 1.9015 -3.9498 2.2882
H 2.7213 -2.3248 2.2083
H -0.2775 -2.8098 2.8471
H 0.5573 -1.1924 2.7609